Reaction enthalpies from bond strengths, computed (gas phase, 298.15 K, bond dissociation enthalpies in kcal/mol, ±0.5 kcal/mol):

CCC(C)F + O → CC(F)CCO + [H][H]; broken C-H in CCC(C)F 101.7, O-H in O 118.6; formed C-O in CC(F)CCO 94.9, H-H in [H][H] 104.1; ΔH 220.3 - 199.0 = 21.3 kcal/mol

C#CCCS(=O)(=O)C=C + N → C=CS(N)(=O)=O + C#CCC; broken S-C in C#CCCS(=O)(=O)C=C 72.0, N-H in N 107.2; formed S-N in C=CS(N)(=O)=O 77.8, C-H in C#CCC 102.4; ΔH 179.2 - 180.2 = -1.0 kcal/mol

CC(=O)OOCCCO + Cl → CC(=O)Cl + OCCCOO; broken C-O in CC(=O)OOCCCO 79.6, Cl-H in Cl 103.0; formed C-Cl in CC(=O)Cl 84.2, O-H in OCCCOO 85.9; ΔH 182.6 - 170.1 = 12.5 kcal/mol